Bonds broken and formed, calculated (isolated molecules, 298.15 K, bond dissociation enthalpies in kcal/mol, ±0.6 kcal/mol):

C=CCCN(C)C(=O)CP(C)C + hydrogen fluoride (F) → CN(CF)C(=O)CP(C)C + propene (C=CC): ΔH 7.9 kcal/mol
  broken: C-C in C=CCCN(C)C(=O)CP(C)C 68.5, F-H in hydrogen fluoride (F) 136.3
  formed: C-F in CN(CF)C(=O)CP(C)C 109.5, C-H in propene (C=CC) 87.4